Conformers (calculated, isolated molecules, atoms numbered as in the SMILES, hydrogens last, machine-learned potential, ±0.004 eV):

CN[C@@]12CC[C@H](N)[C@@H]1CNC2

conformer: shape, ΔE (eV)
- 1: C1-N2-C3-C4 50°; C5-C6-N7-H21 -52°, 0.000
- 2: C1-N2-C3-C4 -68°; C5-C6-N7-H21 60°, 0.000
- 3: C1-N2-C3-C4 172°; C5-C6-N7-H21 62°, 0.029
- 4: C1-N2-C3-C4 69°; C5-C6-N7-H21 172°, 0.037
- 5: C1-N2-C3-C4 172°; C5-C6-N7-H21 -50°, 0.040

CN[C@@]12CC[C@H](N)[C@H]1CNC2

- 1: C1-N2-C3-C4 71°; C5-C6-N7-H21 -53°, 0.000
- 2: C1-N2-C3-C4 66°; C5-C6-N7-H21 -177°, 0.012
- 3: C1-N2-C3-C4 66°; C5-C6-N7-H21 62°, 0.029
- 4: C1-N2-C3-C4 77°; C5-C6-N7-H21 63°, 0.079
- 5: C1-N2-C3-C4 -52°; C5-C6-N7-H21 62°, 0.136

CN[C@@]12CC[C@@H](NN/C=N/O)[C@H]1O[C@@H](Cc1cncnc1)NC2

- 1: C1-N2-C3-C4 76°; C5-C6-N7-N8 -71°; C6-N7-N8-C9 113°; N7-N8-C9-N10 -16°; C9-N10-O11-H36 -177°; N2 on C3 axial; C4 on C3 equatorial; C6 on C12 equatorial; C15 on C14 equatorial; hydrogen bond N7-H···N2 2.22 Å, 0.000
- 2: C1-N2-C3-C4 63°; C5-C6-N7-N8 -165°; C6-N7-N8-C9 -107°; N7-N8-C9-N10 -137°; C9-N10-O11-H36 -178°; N2 on C3 axial; C4 on C3 equatorial; C6 on C12 equatorial; C15 on C14 equatorial; hydrogen bond N7-H···N2 2.27 Å, 0.125
- 3: C1-N2-C3-C4 74°; C5-C6-N7-N8 -179°; C6-N7-N8-C9 167°; N7-N8-C9-N10 -10°; C9-N10-O11-H36 179°; N2 on C3 axial; C4 on C3 equatorial; C6 on C12 equatorial; C15 on C14 equatorial; hydrogen bond N7-H···N2 2.25 Å; hydrogen bond N8-H···O13 2.14 Å, 0.126
- 4: C1-N2-C3-C4 64°; C5-C6-N7-N8 -174°; C6-N7-N8-C9 81°; N7-N8-C9-N10 9°; C9-N10-O11-H36 -178°; N2 on C3 axial; C4 on C3 equatorial; C6 on C12 equatorial; C15 on C14 equatorial; hydrogen bond N8-H···O13 2.16 Å, 0.174
- 5: C1-N2-C3-C4 89°; C5-C6-N7-N8 -74°; C6-N7-N8-C9 -91°; N7-N8-C9-N10 13°; C9-N10-O11-H36 -180°; N2 on C3 axial; C4 on C3 equatorial; C6 on C12 equatorial; C15 on C14 equatorial, 0.199

CN[C@@]12CC[C@@H](NN/C=N\O)[C@H]1O[C@@H](Cc1cncnc1)NC2

- 1: C1-N2-C3-C4 50°; C5-C6-N7-N8 -74°; C6-N7-N8-C9 147°; N7-N8-C9-N10 160°; C9-N10-O11-H36 -177°; N2 on C3 axial; C4 on C3 equatorial; C6 on C12 equatorial; C15 on C14 equatorial, 0.000
- 2: C1-N2-C3-C4 78°; C5-C6-N7-N8 -173°; C6-N7-N8-C9 94°; N7-N8-C9-N10 -159°; C9-N10-O11-H36 175°; N2 on C3 axial; C4 on C3 equatorial; C6 on C12 equatorial; C15 on C14 equatorial; hydrogen bond N8-H···O13 2.15 Å, 0.101
- 3: C1-N2-C3-C4 60°; C5-C6-N7-N8 45°; C6-N7-N8-C9 -110°; N7-N8-C9-N10 163°; C9-N10-O11-H36 177°; N2 on C3 axial; C4 on C3 equatorial; C6 on C12 equatorial; C15 on C14 equatorial; hydrogen bond N8-H···N2 1.93 Å, 0.105
- 4: C1-N2-C3-C4 62°; C5-C6-N7-N8 -172°; C6-N7-N8-C9 -105°; N7-N8-C9-N10 -160°; C9-N10-O11-H36 -178°; N2 on C3 axial; C4 on C3 equatorial; C6 on C12 equatorial; C15 on C14 equatorial; hydrogen bond N7-H···N2 2.25 Å, 0.138
- 5: C1-N2-C3-C4 76°; C5-C6-N7-N8 -177°; C6-N7-N8-C9 82°; N7-N8-C9-N10 30°; C9-N10-O11-H36 -7°; N2 on C3 axial; C4 on C3 equatorial; C6 on C12 equatorial; C15 on C14 equatorial; hydrogen bond N7-H···N2 2.27 Å; hydrogen bond N8-H···O13 2.11 Å, 0.193

CN[C@@]12CC[C@@H](NN/C=N\O)[C@H]1O[C@H](Cc1cncnc1)NC2

- 1: C1-N2-C3-C4 77°; C5-C6-N7-N8 -177°; C6-N7-N8-C9 97°; N7-N8-C9-N10 -160°; C9-N10-O11-H36 179°; N2 on C3 axial; C4 on C3 equatorial; C6 on C12 equatorial; C15 on C14 axial; hydrogen bond N8-H···O13 2.13 Å, 0.000
- 2: C1-N2-C3-C4 52°; C5-C6-N7-N8 -169°; C6-N7-N8-C9 156°; N7-N8-C9-N10 -37°; C9-N10-O11-H36 179°; hydrogen bond N7-H···O11 1.92 Å; hydrogen bond N8-H···O13 2.07 Å, 0.361

CN[C@@]12CC[C@@H](O)C[C@H]1CC2

- 1: C1-N2-C3-C4 63°; C5-C6-O7-H21 -180°; N2 on C3 axial; C11 on C3 equatorial; O7 on C6 equatorial; C10 on C9 equatorial, 0.000
- 2: C1-N2-C3-C4 71°; C5-C6-O7-H21 62°; N2 on C3 axial; C11 on C3 equatorial; O7 on C6 equatorial; C10 on C9 equatorial, 0.004
- 3: C1-N2-C3-C4 71°; C5-C6-O7-H21 -52°; N2 on C3 axial; C11 on C3 equatorial; O7 on C6 equatorial; C10 on C9 equatorial, 0.026
- 4: C1-N2-C3-C4 -178°; C5-C6-O7-H21 68°; hydrogen bond O7-H···N2 1.89 Å, 0.096